# Reaction thermochemistry, calculated (gas phase, 298.15 K, ±0.03 eV)

{"reaction": "N#CC1OC1CCO + O (water) ⇌ N#CC(O)C(O)CCO", "type": "opening of the epoxide with water", "heat_of_reaction_ev": -1.041, "delta_g_ev": -0.574}
{"reaction": "N#CC1OC1CCO + ClCl (chlorine) ⇌ N#CC1OC1C(Cl)CO + Cl (hydrogen chloride)", "type": "chlorination of a saturated carbon", "heat_of_reaction_ev": -1.233, "delta_g_ev": -1.214}
{"reaction": "CN(C)c1cccc([N+](=O)[O-])n1 + ClCl (chlorine) ⇌ CN(C)c1cc(Cl)cc([N+](=O)[O-])n1 + Cl (hydrogen chloride)", "type": "chlorination of the aromatic ring", "heat_of_reaction_ev": -1.242, "delta_g_ev": -1.226}
{"reaction": "CN(C)c1cccc([N+](=O)[O-])n1 + O[N+](=O)[O-] (nitric acid) ⇌ CN(C)c1nc([N+](=O)[O-])ccc1[N+](=O)[O-] + O (water)", "type": "nitration of the aromatic ring with nitric acid", "heat_of_reaction_ev": -0.969, "delta_g_ev": -0.878}
{"reaction": "NCC1CCCC(O[N+](=O)[O-])C1 + ClCl (chlorine) ⇌ NC(Cl)C1CCCC(O[N+](=O)[O-])C1 + Cl (hydrogen chloride)", "type": "chlorination of a saturated carbon", "heat_of_reaction_ev": -1.540, "delta_g_ev": -1.497}
{"reaction": "NCC1CCCC(O[N+](=O)[O-])C1 + O (water) ⇌ NCC1CCCC(O)C1 + O[N+](=O)[O-] (nitric acid)", "type": "hydrolysis of the nitrate", "heat_of_reaction_ev": 0.279, "delta_g_ev": 0.217}
{"reaction": "COc1ccc(C=O)cc1 + CO (methanol) ⇌ COc1ccc(C(O)OC)cc1", "type": "addition of methanol to the carbonyl group", "heat_of_reaction_ev": -0.305, "delta_g_ev": 0.239}
{"reaction": "COc1ccc(C=O)cc1 + ClCl (chlorine) ⇌ COc1ccc(C=O)cc1Cl + Cl (hydrogen chloride)", "type": "chlorination of the aromatic ring", "heat_of_reaction_ev": -1.170, "delta_g_ev": -1.148}
{"reaction": "COC(=O)c1cccnc1CN + ClCl (chlorine) ⇌ NCc1ncccc1C(=O)OCCl + Cl (hydrogen chloride)", "type": "chlorination of a saturated carbon", "heat_of_reaction_ev": -1.149, "delta_g_ev": -1.129}
{"reaction": "COC(=O)c1cccnc1CN + O[N+](=O)[O-] (nitric acid) ⇌ COC(=O)c1c([N+](=O)[O-])ccnc1CN + O (water)", "type": "nitration of the aromatic ring with nitric acid", "heat_of_reaction_ev": -1.037, "delta_g_ev": -0.976}
{"reaction": "C=CCN(C)C(=O)CNC(C)=O + C (methane) ⇌ C=CCN(C)C(=O)CNC=O + CC (ethane)", "type": "exchange of groups with methane", "heat_of_reaction_ev": 0.384, "delta_g_ev": 0.379}
{"reaction": "C=CCN(C)C(=O)CNC(C)=O + Cl (hydrogen chloride) ⇌ CC(=O)NCC(=O)N(C)CCCCl", "type": "addition of hydrogen chloride to the C=C bond", "heat_of_reaction_ev": -0.665, "delta_g_ev": -0.186}